Bond strengths, computed (isolated molecules, 298.15 K, machine-learned potential, ±0.5 kcal/mol):

**CNC1COCN1**

bond	radicals formed	bond dissociation enthalpy (kcal/mol)
C-N	C[NH] + [CH]1COCN1	83.1
C-N	methyl radical, [CH3] + [NH]C1COCN1	83.6
C-H	CN[C]1COCN1 + hydrogen atom, [H]	93.4
C-H	[CH2]NC1COCN1 + hydrogen atom, [H]	93.7
N-H	CNC1COC[N]1 + hydrogen atom, [H]	94.4
C-H	CNC1CO[CH]N1 + hydrogen atom, [H]	94.7
C-H	CNC1[CH]OCN1 + hydrogen atom, [H]	94.7
N-H	C[N]C1COCN1 + hydrogen atom, [H]	96.7

**C=CSC(C=C)C(=C)C**

bond	radicals formed	bond dissociation enthalpy (kcal/mol)
C-S	C=C[S] + C=C[CH]C(=C)C	44.4
C-H	C=CS[C](C=C)C(=C)C + hydrogen atom, [H]	78.5
C-C	C=C[CH]SC=C + C=[C]C	79.7
C-C	C=CS[CH]C(=C)C + vinyl radical, [CH]=C	83.2
C-S	vinyl radical, [CH]=C + C=CC([S])C(=C)C	85.9
C-H	[CH2]C(=C)C(C=C)SC=C + hydrogen atom, [H]	89.5
C-C	C=[C]C(C=C)SC=C + methyl radical, [CH3]	98.1
C-H	C=[C]SC(C=C)C(=C)C + hydrogen atom, [H]	104.1
C-H	C=[C]C(SC=C)C(=C)C + hydrogen atom, [H]	106.4
C-H	[CH]=CSC(C=C)C(=C)C + hydrogen atom, [H]	111.1
C-H	[CH]=CC(SC=C)C(=C)C + hydrogen atom, [H]	111.5
C-H	[CH]=C(C)C(C=C)SC=C + hydrogen atom, [H]	112.2